Computed positions (Å) and forces (eV/Å, ±0.009), distorted molecules. Atoms in the order of the SMILES, hydrogens last

O=C[C@@H](Br)CC[N+](=O)[O-]

Energy above the relaxed shape: 2.123 eV

atom x y z Fx Fy Fz
O1 -0.747 2.021 0.955 -0.560 1.639 -1.289
C2 -0.239 2.056 -0.167 1.030 -6.840 7.395
C3 0.631 0.812 -0.371 1.235 1.330 -4.555
Br4 2.500 1.628 -0.625 -0.759 -0.276 0.114
C5 0.759 -0.327 0.564 -4.672 2.469 2.313
C6 -0.665 -1.037 0.682 1.603 0.400 0.143
N7 -0.995 -1.637 -0.682 7.669 -7.981 11.790
O8 -0.539 -2.788 -0.794 -0.206 0.018 -0.766
O9 -1.535 -1.028 -1.385 -7.693 8.085 -10.673
H10 -0.295 2.761 -0.834 -0.496 4.086 -3.858
H11 0.421 0.495 -1.433 0.409 -0.013 0.951
H12 0.923 0.153 1.552 0.323 -0.846 -0.353
H13 1.430 -1.020 0.264 2.398 -1.862 -0.767
H14 -0.607 -1.828 1.406 0.096 -0.481 -0.004
H15 -1.407 -0.331 1.011 -0.378 0.271 -0.439

Cc1ccc([C@@H]2C=CCC[C@@H]2C#N)cc1

Energy above the relaxed shape: 4.139 eV

atom x y z Fx Fy Fz
C1 -3.496 0.703 3.235 -4.468 -1.257 -2.108
C2 -2.443 0.260 2.372 4.444 1.269 -3.437
C3 -2.559 -0.705 1.337 -6.052 -0.689 4.241
C4 -1.630 -1.070 0.529 4.388 -3.581 -5.765
C5 -0.328 -0.424 0.370 -2.513 -3.513 -1.195
C6 0.716 -0.881 -0.661 -2.090 3.186 0.170
C7 2.043 -0.727 -0.101 2.079 -0.807 0.269
C8 3.185 -0.397 -0.708 -6.205 1.750 -5.144
C9 3.069 0.169 -2.215 -0.054 -5.860 1.518
C10 1.726 -0.342 -2.758 0.902 3.946 -3.892
C11 0.612 0.037 -1.950 -4.177 0.932 4.528
C12 0.518 1.536 -1.546 1.628 -16.480 -1.553
N13 0.463 2.598 -1.533 -0.817 14.720 0.611
C14 -0.194 0.535 1.250 -0.217 3.161 3.208
C15 -1.168 0.915 2.243 -1.811 -0.433 -0.037
H16 -3.163 1.319 3.987 0.631 0.701 2.331
H17 -4.327 1.358 2.717 1.684 -1.119 0.395
H18 -4.090 -0.254 3.439 0.662 1.492 0.895
H19 -3.529 -1.345 1.344 1.568 1.175 -0.091
H20 -1.843 -2.023 -0.138 0.445 2.072 1.193
H21 0.441 -1.874 -0.924 0.114 -0.962 -0.416
H22 2.080 -1.022 0.899 0.367 -0.555 1.624
H23 4.083 -0.340 -0.381 5.457 0.144 2.995
H24 3.178 1.186 -2.322 0.192 2.238 0.013
H25 3.832 -0.384 -2.809 -0.184 0.747 0.348
H26 1.582 0.281 -3.682 0.275 -0.654 0.109
H27 1.568 -1.317 -3.110 0.644 -1.674 0.049
H28 -0.474 -0.114 -2.237 1.422 -0.210 -0.813
H29 0.666 1.139 1.251 1.170 0.696 0.015
H30 -1.051 1.834 2.824 0.518 -0.432 -0.063

C1=C(c2ccco2)[C@@H]1[C@H]1CO1

Energy above the relaxed shape: 1.900 eV

atom x y z Fx Fy Fz
C1 -0.921 -1.901 -0.831 -0.329 0.526 1.295
C2 -0.123 -1.025 -0.172 -1.545 -2.190 -2.756
C3 0.515 -0.515 0.954 0.377 1.724 -0.934
C4 1.306 0.589 1.129 1.757 2.136 -6.079
C5 1.699 0.667 2.427 -0.133 1.097 1.704
C6 0.970 -0.272 3.030 -0.320 -2.454 2.300
O7 0.275 -1.034 2.126 -0.160 -0.809 2.887
C8 -0.124 -0.830 -1.674 -2.175 -1.273 0.927
C9 -0.822 0.371 -2.264 -0.591 -6.849 -3.292
C10 -1.476 1.299 -1.466 -6.089 2.199 0.221
O11 -0.263 1.492 -1.959 5.601 6.007 -0.473
H12 -1.758 -2.756 -0.739 2.330 2.299 -0.355
H13 1.719 1.270 0.235 -1.225 -1.751 2.170
H14 2.257 1.420 2.939 0.355 0.111 -0.060
H15 0.996 -0.646 4.067 -0.328 0.293 -0.882
H16 0.624 -1.292 -2.275 0.853 0.118 -0.380
H17 -1.149 0.262 -3.327 0.236 -0.067 0.756
H18 -1.503 1.137 -0.438 -0.446 -0.068 1.677
H19 -2.365 1.896 -1.966 1.833 -1.051 1.274